## Conformers (computed, gas phase, atoms numbered as in the SMILES, hydrogens last, machine-learned potential, ±0.4 kJ/mol)

### O=C(O)C/C=C\[C@H]1C[C@H]1Cl

conformer: shape | ΔE (kJ/mol)
1: O1-C2-O3-H11 1°; O1-C2-C4-C5 -101°; C2-C4-C5-C6 81°; C5-C6-C7-C8 140° | 0.0
2: O1-C2-O3-H11 -1°; O1-C2-C4-C5 -14°; C2-C4-C5-C6 -147°; C5-C6-C7-C8 145° | 1.3
3: O1-C2-O3-H11 0°; O1-C2-C4-C5 17°; C2-C4-C5-C6 128°; C5-C6-C7-C8 -139° | 3.9
4: O1-C2-O3-H11 0°; O1-C2-C4-C5 -5°; C2-C4-C5-C6 -132°; C5-C6-C7-C8 67° | 5.2

### O=C(O)C/C=C/[C@H]1C[C@@H]1F

1: O1-C2-O3-H11 0°; O1-C2-C4-C5 12°; C2-C4-C5-C6 128°; C5-C6-C7-C8 18° | 0.0
2: O1-C2-O3-H11 0°; O1-C2-C4-C5 -13°; C2-C4-C5-C6 -132°; C5-C6-C7-C8 13° | 1.2
3: O1-C2-O3-H11 0°; O1-C2-C4-C5 125°; C2-C4-C5-C6 -118°; C5-C6-C7-C8 16° | 2.8
4: O1-C2-O3-H11 0°; O1-C2-C4-C5 -8°; C2-C4-C5-C6 -127°; C5-C6-C7-C8 -95° | 3.2

### O=C(O)C/C=C/[C@H]1C[C@H]1O

1: O1-C2-O3-H11 1°; O1-C2-C4-C5 18°; C2-C4-C5-C6 129°; C5-C6-C7-C8 148°; C8-C9-O10-H20 144° | 0.0
2: O1-C2-O3-H11 0°; O1-C2-C4-C5 11°; C2-C4-C5-C6 131°; C5-C6-C7-C8 150°; C8-C9-O10-H20 145° | 0.0
3: O1-C2-O3-H11 0°; O1-C2-C4-C5 -12°; C2-C4-C5-C6 -126°; C5-C6-C7-C8 142°; C8-C9-O10-H20 -75° | 2.3
4: O1-C2-O3-H11 1°; O1-C2-C4-C5 18°; C2-C4-C5-C6 -91°; C5-C6-C7-C8 -175°; C8-C9-O10-H20 124° | 3.2
5: O1-C2-O3-H11 0°; O1-C2-C4-C5 -12°; C2-C4-C5-C6 -131°; C5-C6-C7-C8 -7°; C8-C9-O10-H20 70° | 5.6

### O=C(O)C/C=C\[C@H]1C[C@H]1O

1: O1-C2-O3-H11 -1°; O1-C2-C4-C5 -32°; C2-C4-C5-C6 91°; C5-C6-C7-C8 -163°; C8-C9-O10-H20 135°; hydrogen bond O10-H···O1 1.97 Å | 0.0
2: O1-C2-O3-H11 -1°; O1-C2-C4-C5 102°; C2-C4-C5-C6 114°; C5-C6-C7-C8 -157°; C8-C9-O10-H20 137° | 6.4
3: O1-C2-O3-H11 -2°; O1-C2-C4-C5 -137°; C2-C4-C5-C6 52°; C5-C6-C7-C8 -170°; C8-C9-O10-H20 128° | 9.2
4: O1-C2-O3-H11 180°; O1-C2-C4-C5 112°; C2-C4-C5-C6 123°; C5-C6-C7-C8 -141°; C8-C9-O10-H20 -77°; hydrogen bond O3-H···O10 1.82 Å | 10.5